Geometry, calculated (gas phase, Å, at the energy minimum)

CC(=O)N[C@]12CCCC[C@@H]1[C@@H](O)CO2, C10H17NO3

31
CC(=O)N[C@]12CCCC[C@@H]1[C@@H](O)CO2 C10H17NO3
C -0.623 -2.842 -1.422
C -1.116 -1.461 -1.769
O -1.924 -1.276 -2.662
N -0.633 -0.395 -1.056
C 0.274 -0.375 0.087
C -0.329 -1.021 1.319
C -1.548 -0.200 1.755
C -1.225 1.281 1.979
C -0.546 1.932 0.768
C 0.642 1.071 0.393
C 1.559 1.415 -0.766
O 2.506 2.376 -0.329
C 2.174 0.034 -1.100
O 1.525 -0.936 -0.263
H 0.368 -2.835 -0.979
H -0.632 -3.431 -2.334
H -1.326 -3.298 -0.724
H -1.052 0.473 -1.344
H 0.432 -1.025 2.101
H -0.610 -2.054 1.124
H -2.324 -0.289 0.991
H -1.960 -0.624 2.671
H -0.554 1.373 2.837
H -2.138 1.820 2.234
H -1.255 2.022 -0.060
H -0.218 2.943 1.009
H 1.299 1.009 1.265
H 1.001 1.806 -1.621
H 2.973 2.719 -1.093
H 2.025 -0.230 -2.148
H 3.236 0.020 -0.863

Rotational constants (GHz): 0.891, 0.627, 0.479

CC(=O)N[C@]12CCCC[C@@H]1C[C@@](O)(Oc1ccncn1)CO2, C15H21N3O4

43
CC(=O)N[C@]12CCCC[C@@H]1C[C@@](O)(Oc1ccncn1)CO2 C15H21N3O4
C -1.031 2.572 3.274
C -0.368 3.055 2.010
O -0.270 4.243 1.757
N 0.129 2.132 1.125
C 0.188 0.683 1.202
C 1.023 0.194 2.379
C 2.474 0.647 2.242
C 3.089 0.167 0.930
C 2.250 0.594 -0.272
C 0.803 0.148 -0.100
C -0.091 0.464 -1.293
C -1.512 -0.029 -1.041
O -2.435 0.416 -1.968
O -1.509 -1.481 -0.945
C -1.301 -2.218 -2.036
C -1.172 -3.601 -1.857
C -0.964 -4.347 -2.993
N -0.886 -3.806 -4.224
C -1.028 -2.494 -4.270
N -1.233 -1.660 -3.239
C -2.005 0.437 0.318
O -1.108 0.119 1.364
H -0.289 2.551 4.071
H -1.468 1.584 3.169
H -1.789 3.302 3.543
H 0.537 2.576 0.319
H 0.965 -0.897 2.387
H 0.589 0.545 3.312
H 3.053 0.273 3.085
H 2.516 1.738 2.287
H 3.151 -0.926 0.944
H 4.108 0.541 0.831
H 2.308 1.680 -0.397
H 2.650 0.158 -1.190
H 0.804 -0.938 0.032
H -0.157 1.540 -1.470
H 0.308 0.013 -2.202
H -2.151 0.064 -2.824
H -1.234 -4.037 -0.873
H -0.851 -5.421 -2.936
H -0.976 -2.030 -5.245
H -2.175 1.514 0.252
H -2.941 -0.065 0.545

Rotational constants (GHz): 0.580, 0.171, 0.154